Isomers of C6H10F3N3O2, calculated (gas phase, 298.15 K, ±0.6 kcal/mol)

| isomer | enthalpy above the lowest of these (kcal/mol) |
| --- | --- |
| CC(=O)NCNC(=O)NCC(F)(F)F | 0.0 |
| CC(=O)N[C@H](N)C(=O)NCC(F)(F)F | 3.6 |
| CC(=O)NCNC(=O)[C@H](N)C(F)(F)F | 8.2 |